Electron affinities of radicals, computed (gas phase, 298.15 K, ±2 kJ/mol):

radical	anion	electron affinity (kJ/mol)
[CH2]C(=O)C(C)(C)CS	[CH2-]C(=O)C(C)(C)CS	208
CC(=O)C(C)(C)C[S]	CC(=O)C(C)(C)C[S-]	231
[NH]C(=O)c1cccnc1-c1ccccc1	[NH-]C(=O)c1cccnc1-c1ccccc1	310
[S]c1cccc(C2CC2)c1	[S-]c1cccc(C2CC2)c1	227